Conformers, calculated (isolated molecules, atoms numbered as in the SMILES, hydrogens last, from a machine-learned potential, ±0.4 kJ/mol)

**FC(F)c1cccc2c1C[C@@H](F)CN2**

conformer: shape; relative energy (kJ/mol)
1: F1-C2-C4-C5 -126°; 0.00
2: F1-C2-C4-C5 1°; 1.20
3: F1-C2-C4-C5 101°; 4.15

**F[C@@H]1CO[C@@H]2CCCC[C@H]12**

conformer: shape | relative energy (kJ/mol)
1: O4 on C5 axial; C2 on C10 equatorial | 0.00
2: differs in other angles | 10.81
3: differs in other angles | 17.83

**F[C@@H]1CO[C@H]2CCCC[C@@H]12**

1: O4 on C5 axial; C2 on C10 equatorial | 0.00
2: differs in other angles | 20.37
3: differs in other angles | 21.89

**F[C@@H]1CO[C@H]2CCCC[C@H]12**

1: O4 on C5 equatorial; C2 on C10 equatorial | 0.00
2: differs in other angles | 22.65

**F[C@@H]1CO[C@H]2COC[C@@H]12**

conformer: shape; relative energy (kJ/mol)
1: differs in other angles; 0.00
2: differs in other angles; 5.31

**F[C@@H]1CSCC[C@H]2CS[C@@H]21**

1: differs in other angles; 0.00
2: differs in other angles; 0.71
3: differs in other angles; 23.28